**Enthalpies of isomers, computed (isolated molecules, 298.15 K, ±0.03 eV)**

C6H9BrO2

isomer: ΔH relative to the lowest isomer listed (eV)
O=C1CC[C@@H](O)C[C@@H]1Br: 0.000
C=CC[C@@H](CBr)C(=O)O: 0.038
CC(=O)C[C@@H](C=O)CBr: 0.242
CC(=O)[C@@H]1CO[C@@H](Br)C1: 0.292
CC(=O)[C@@H]1C[C@H](Br)CO1: 0.417
O=C[C@@H]1CCC[C@@H](Br)O1: 0.431
O=CC[C@@H](CBr)[C@@H]1CO1: 1.516
CC#CCOCOCBr: 2.512

C11H6N4O2S

O=C(Oc1cncs1)c1ncc2ncccc2n1: 0.000
N#Cc1cccc2nncc(C#CS(N)(=O)=O)c12: 2.652
C#Cc1nnc([N+](=O)[O-])c(Sc2ccccc2)n1: 5.556